**Proton affinities, computed (isolated molecules, 298.15 K, ±0.6 kcal/mol)**

O=C(Br)Cc1ccccc1:

| ion formed | atom | proton affinity (kcal/mol) |
| --- | --- | --- |
| [OH+]=C(Br)Cc1ccccc1 | O | 186.3 |

O=C(CB(O)O)Oc1ccccc1:

| ion formed | atom | proton affinity (kcal/mol) |
| --- | --- | --- |
| OB(O)CC(=[OH+])Oc1ccccc1 | O | 205.7 |
| O=C(CB(O)[OH2+])Oc1ccccc1 | O | 180.5 |

O=C(CB(O)O)c1ccc([N+](=O)[O-])cc1:

| ion formed | atom | proton affinity (kcal/mol) |
| --- | --- | --- |
| O=[N+]([O-])c1ccc(C(=[OH+])CB(O)O)cc1 | O | 202.5 |

O=C(CC(F)(F)F)c1ccc(C(F)(F)F)cc1:

| ion formed | atom | proton affinity (kcal/mol) |
| --- | --- | --- |
| [OH+]=C(CC(F)(F)F)c1ccc(C(F)(F)F)cc1 | O | 192.5 |

O=C(CC(F)F)Oc1ccccc1:

| ion formed | atom | proton affinity (kcal/mol) |
| --- | --- | --- |
| [OH+]=C(CC(F)F)Oc1ccccc1 | O | 195.9 |
| O=C(CC(F)F)[OH+]c1ccccc1 | O | 176.1 |

O=C(CC(F)F)c1ccc(C(F)(F)F)cc1:

| ion formed | atom | proton affinity (kcal/mol) |
| --- | --- | --- |
| [OH+]=C(CC(F)F)c1ccc(C(F)(F)F)cc1 | O | 195.9 |